Computed tautomeric equilibria (isolated molecules, 298.15 K, ±0.3 kcal/mol)

| tautomer A | tautomer B | ΔH (A to B) (kcal/mol) | ΔG (A to B) (kcal/mol) | B at equilibrium (%) |
| --- | --- | --- | --- | --- |
| O=CCNS(=O)(=O)CS | O=S(=O)(CS)NC=CO | 7.5 | 6.8 | <1 |
| CC(=O)CC1C=C1 | C=C(O)CC1C=C1 | 11.3 | 12.4 | <1 |
| CC(=O)CC1C=C1 | CC(O)=CC1C=C1 | 9.6 | 10.3 | <1 |
| CN=CS | CNC=S | -9.1 | -8.5 | >99 |